Conformers of C1CC[C@]23CCC[C@@H]2OC[C@H]3C1 (calculated, gas phase, atoms numbered as in the SMILES, hydrogens last, machine-learned potential, ±0.1 kcal/mol)

conformer: shape | energy above the lowest (kcal/mol)
- 1: C5 on C4 axial; C8 on C4 equatorial; C10 on C11 equatorial | 0.00
- 2: differs in other angles | 1.01